Computed enthalpies of isomers (gas phase, 298.15 K, machine-learned potential, ±0.2 kcal/mol)

C9H14N4OS:

isomer                             ΔH relative to the lowest isomer listed (kcal/mol)
CN[C@@]1(N)CC[C@@H]1C(=O)Nc1cnsc1  0.0
CN[C@@]1(N)CC[C@H]1C(=O)Nc1cnsc1   0.8

C10H11NS2:

isomer                      ΔH relative to the lowest isomer listed (kcal/mol)
C=C[C@@H](S)S/C=C/c1ccncc1  0.0
C=C[C@@H](S)S/C=C\c1ccncc1  0.7